Enthalpies of isomers of C10H12OS (computed, gas phase, 298.15 K, from a machine-learned potential, ±0.2 kcal/mol):

{"isomer": "O/C(=C/S)CCc1ccccc1", "enthalpy_above_the_lowest_of_these_kcal_per_mol": 3.3}
{"isomer": "O/C(=C\\S)CCc1ccccc1", "enthalpy_above_the_lowest_of_these_kcal_per_mol": 0.0}